Distorted molecules, calculated positions (Å) and forces (meV/Å, ±9). Atoms in the order of the SMILES, hydrogens last

CC(=O)N(C)C[Si](C)(C)C:

Energy above the relaxed shape: 2051 meV

| atom | x (Å) | y (Å) | z (Å) | Fx (meV/Å) | Fy (meV/Å) | Fz (meV/Å) |
| --- | --- | --- | --- | --- | --- | --- |
| C1 | -0.780 | -2.267 | 2.221 | 1875 | -674 | 2442 |
| C2 | -0.006 | -1.403 | 1.283 | -3796 | -2757 | 2999 |
| O3 | 0.397 | -1.959 | 0.338 | 3071 | -1681 | -5062 |
| N4 | -0.027 | -0.136 | 1.463 | 1400 | 4177 | -618 |
| C5 | -0.447 | 0.534 | 2.653 | -242 | 1177 | 287 |
| C6 | 0.744 | 0.646 | 0.459 | 1046 | 2591 | 2900 |
| Si7 | 0.277 | 0.508 | -1.279 | 1371 | 839 | -4124 |
| C8 | 0.366 | 2.305 | -2.066 | 5177 | -2255 | 990 |
| C9 | 1.548 | -0.531 | -2.336 | -3151 | 2072 | 458 |
| C10 | -1.404 | -0.059 | -1.643 | -2157 | -248 | 4664 |
| H11 | -0.777 | -3.313 | 1.974 | 468 | -157 | -580 |
| H12 | -1.768 | -2.039 | 2.400 | -2276 | 1063 | 2 |
| H13 | -0.322 | -2.188 | 3.223 | -88 | -190 | -145 |
| H14 | -1.020 | 1.434 | 2.384 | 215 | -210 | -63 |
| H15 | 0.399 | 0.885 | 3.269 | -273 | -382 | -118 |
| H16 | -1.136 | -0.073 | 3.215 | 102 | -280 | 307 |
| H17 | 0.609 | 1.791 | 0.755 | 114 | -2273 | -548 |
| H18 | 1.874 | 0.505 | 0.583 | -1403 | -106 | -122 |
| H19 | 1.473 | 2.750 | -1.822 | -2289 | -1120 | -810 |
| H20 | -0.218 | 2.954 | -1.577 | -2616 | 2423 | 1506 |
| H21 | 0.235 | 2.299 | -3.121 | -181 | 53 | -800 |
| H22 | 1.343 | -0.458 | -3.385 | -351 | -144 | -515 |
| H23 | 1.465 | -1.475 | -1.950 | -29 | -2594 | 544 |
| H24 | 2.482 | -0.164 | -2.181 | 2870 | 1025 | 531 |
| H25 | -1.779 | -0.018 | -2.599 | -514 | 246 | -2245 |
| H26 | -2.183 | 0.490 | -0.939 | 1436 | -566 | -1435 |
| H27 | -1.543 | -1.076 | -1.244 | 225 | -27 | -444 |

C=C[C@H](N/C=C\SC)B(O)O:

Energy above the relaxed shape: 330 meV

| atom | x (Å) | y (Å) | z (Å) | Fx (meV/Å) | Fy (meV/Å) | Fz (meV/Å) |
| --- | --- | --- | --- | --- | --- | --- |
| C1 | 0.070 | -0.760 | -3.237 | -580 | -1293 | -2923 |
| C2 | -0.251 | -0.044 | -2.202 | -1019 | 709 | 1829 |
| C3 | 0.585 | 0.055 | -0.966 | 1399 | 919 | -478 |
| N4 | -0.081 | -0.090 | 0.277 | -1404 | -1110 | 1081 |
| C5 | -0.888 | -1.194 | 0.536 | 1758 | 46 | -1693 |
| C6 | -1.744 | -1.356 | 1.524 | -749 | 796 | 1579 |
| S7 | -2.035 | -0.027 | 2.672 | -426 | -189 | -255 |
| C8 | -0.604 | -0.145 | 3.752 | 1517 | 1110 | -1464 |
| B9 | 1.354 | 1.489 | -1.011 | -147 | -920 | 790 |
| O10 | 1.894 | 1.919 | -2.167 | 458 | 1111 | 560 |
| O11 | 1.496 | 2.187 | 0.165 | -1081 | -2047 | -562 |
| H12 | 0.954 | -1.383 | -3.281 | 74 | 75 | 73 |
| H13 | -0.619 | -0.817 | -4.124 | 901 | 117 | 954 |
| H14 | -1.202 | 0.485 | -2.177 | 135 | 74 | -57 |
| H15 | 1.390 | -0.716 | -1.071 | -357 | 420 | 163 |
| H16 | -0.323 | 0.711 | 0.839 | 190 | 260 | -190 |
| H17 | -0.695 | -2.030 | -0.139 | -124 | 172 | 55 |
| H18 | -2.274 | -2.271 | 1.681 | -108 | -296 | -69 |
| H19 | 0.332 | -0.045 | 3.124 | -936 | -55 | 711 |
| H20 | -0.551 | -1.071 | 4.253 | -147 | -942 | 716 |
| H21 | -0.634 | 0.703 | 4.437 | -95 | -194 | 26 |
| H22 | 1.645 | 1.429 | -2.933 | -283 | -603 | -612 |
| H23 | 1.939 | 2.990 | 0.045 | 1025 | 1838 | -233 |

COC(=O)c1ccc(OC)cc1:

Energy above the relaxed shape: 2891 meV

| atom | x (Å) | y (Å) | z (Å) | Fx (meV/Å) | Fy (meV/Å) | Fz (meV/Å) |
| --- | --- | --- | --- | --- | --- | --- |
| C1 | 2.573 | 2.764 | -2.321 | -13 | 6 | 0 |
| O2 | 1.824 | 2.129 | -1.281 | 26 | -10 | -74 |
| C3 | 1.196 | 1.003 | -1.663 | 125 | 263 | 132 |
| O4 | 1.258 | 0.566 | -2.787 | -41 | -69 | -17 |
| C5 | 0.434 | 0.378 | -0.559 | 863 | 893 | -854 |
| C6 | -0.273 | -0.788 | -0.830 | 4193 | 4249 | -4250 |
| C7 | -0.847 | -1.154 | 0.234 | -7688 | -12852 | -3397 |
| C8 | -1.034 | -0.881 | 1.446 | 842 | 4267 | 6707 |
| O9 | -1.716 | -1.416 | 2.488 | -16 | -308 | -658 |
| C10 | -2.454 | -2.598 | 2.237 | -89 | -230 | -95 |
| C11 | -0.325 | 0.290 | 1.727 | 128 | 744 | 1220 |
| C12 | 0.401 | 0.914 | 0.732 | 124 | 144 | -44 |
| H13 | 1.916 | 3.054 | -3.137 | -1 | 0 | 3 |
| H14 | 3.023 | 3.636 | -1.863 | 14 | 16 | 2 |
| H15 | 3.335 | 2.091 | -2.703 | 9 | -3 | 3 |
| H16 | -0.239 | -1.193 | -1.830 | -299 | -301 | 299 |
| H17 | -1.550 | -2.327 | -0.074 | 1755 | 2989 | 909 |
| H18 | -3.224 | -2.429 | 1.484 | 28 | -35 | 19 |
| H19 | -1.800 | -3.409 | 1.913 | -62 | 30 | 0 |
| H20 | -2.920 | -2.864 | 3.179 | 14 | 44 | 30 |
| H21 | -0.361 | 0.687 | 2.731 | 99 | 184 | 71 |
| H22 | 0.949 | 1.819 | 0.947 | -14 | -21 | -7 |

COC[C@H](C(N)=O)c1ccccc1:

Energy above the relaxed shape: 490 meV

| atom | x (Å) | y (Å) | z (Å) | Fx (meV/Å) | Fy (meV/Å) | Fz (meV/Å) |
| --- | --- | --- | --- | --- | --- | --- |
| C1 | 0.800 | 2.258 | -3.028 | 474 | 17 | -138 |
| O2 | 1.090 | 1.848 | -1.718 | 384 | 205 | 233 |
| C3 | 0.124 | 0.968 | -1.223 | 783 | -1337 | -935 |
| C4 | 0.616 | 0.431 | 0.088 | -984 | -204 | 643 |
| C5 | 1.839 | -0.405 | -0.148 | 1498 | -1745 | -345 |
| N6 | 2.883 | -0.215 | 0.745 | -1971 | 1846 | 508 |
| O7 | 1.903 | -1.286 | -1.021 | -189 | 1470 | 1178 |
| C8 | -0.509 | -0.368 | 0.800 | 2388 | -188 | -2366 |
| C9 | -1.114 | 0.123 | 1.882 | -1620 | 1235 | 3187 |
| C10 | -2.126 | -0.593 | 2.552 | -601 | 479 | 79 |
| C11 | -2.555 | -1.825 | 2.043 | 2311 | 1625 | -1126 |
| C12 | -1.926 | -2.350 | 0.919 | 1493 | 722 | -617 |
| C13 | -0.858 | -1.603 | 0.312 | -1574 | -2053 | -392 |
| H14 | 0.802 | 1.393 | -3.694 | -139 | -32 | -119 |
| H15 | 1.621 | 2.921 | -3.336 | -539 | -51 | 90 |
| H16 | -0.179 | 2.747 | -3.061 | 128 | 147 | -191 |
| H17 | -0.806 | 1.455 | -1.115 | -1260 | 640 | 219 |
| H18 | -0.002 | 0.102 | -1.914 | -13 | 461 | 265 |
| H19 | 0.854 | 1.282 | 0.711 | 176 | 218 | 270 |
| H20 | 3.742 | -0.664 | 0.578 | 833 | -508 | -232 |
| H21 | 2.866 | 0.617 | 1.372 | 116 | -1314 | -1014 |
| H22 | -0.809 | 1.084 | 2.308 | -101 | -272 | -243 |
| H23 | -2.658 | -0.142 | 3.426 | 728 | -491 | -836 |
| H24 | -3.284 | -2.353 | 2.508 | -2123 | -1411 | 1329 |
| H25 | -2.183 | -3.339 | 0.536 | 22 | 397 | 66 |
| H26 | -0.343 | -2.005 | -0.570 | -219 | 142 | 492 |

C=C[C@H](S/C=C\N(C)C)c1ccc([N+](=O)[O-])cc1:

Energy above the relaxed shape: 2318 meV

| atom | x (Å) | y (Å) | z (Å) | Fx (meV/Å) | Fy (meV/Å) | Fz (meV/Å) |
| --- | --- | --- | --- | --- | --- | --- |
| C1 | -2.345 | -2.381 | -3.027 | -3347 | 6725 | 48 |
| C2 | -2.025 | -1.513 | -2.037 | -843 | 1590 | -1259 |
| C3 | -0.966 | -1.824 | -1.042 | -4706 | -2541 | 431 |
| S4 | -1.782 | -1.852 | 0.667 | 130 | -254 | 231 |
| C5 | -2.416 | -0.249 | 0.838 | -377 | 870 | 80 |
| C6 | -1.922 | 0.859 | 1.468 | 3389 | -1957 | 1057 |
| N7 | -0.752 | 1.053 | 2.257 | -2027 | -1082 | -1582 |
| C8 | 0.128 | -0.085 | 2.549 | 1243 | 3387 | 1267 |
| C9 | -0.211 | 2.416 | 2.293 | -2584 | -1501 | 3377 |
| C10 | 0.153 | -1.068 | -0.982 | 6561 | 7503 | -735 |
| C11 | 0.213 | 0.419 | -1.223 | -3859 | -2631 | -303 |
| C12 | 1.340 | 1.206 | -1.078 | -4287 | 2612 | -1161 |
| C13 | 2.465 | 0.626 | -0.751 | 3936 | -986 | 1736 |
| N14 | 3.664 | 1.453 | -0.537 | 35 | 2004 | -542 |
| O15 | 4.717 | 0.897 | -0.302 | 176 | -336 | 186 |
| O16 | 3.562 | 2.704 | -0.654 | -247 | -1870 | 212 |
| C17 | 2.562 | -0.728 | -0.474 | 1541 | -138 | -702 |
| C18 | 1.463 | -1.499 | -0.701 | -1728 | -3451 | 1184 |
| H19 | -1.870 | -3.212 | -3.142 | 2661 | -5116 | -575 |
| H20 | -3.052 | -2.041 | -3.850 | 856 | -673 | 1334 |
| H21 | -2.492 | -0.444 | -1.993 | 728 | -2202 | -78 |
| H22 | -0.760 | -2.869 | -1.141 | 425 | -792 | -19 |
| H23 | -3.393 | -0.070 | 0.392 | 146 | -148 | 20 |
| H24 | -2.448 | 1.737 | 1.372 | -1314 | 1807 | -194 |
| H25 | 0.760 | 0.328 | 3.409 | -784 | -1117 | -798 |
| H26 | -0.423 | -0.947 | 2.779 | -592 | -950 | 472 |
| H27 | 0.815 | -0.261 | 1.750 | 429 | -383 | -741 |
| H28 | 0.543 | 2.563 | 1.627 | 1951 | 641 | -2231 |
| H29 | -1.110 | 3.035 | 2.166 | 810 | 368 | -92 |
| H30 | 0.201 | 2.546 | 3.325 | -316 | 241 | -774 |
| H31 | -0.819 | 0.824 | -1.526 | 1995 | -33 | 525 |
| H32 | 1.203 | 2.302 | -1.201 | 543 | -1030 | -1 |
| H33 | 3.545 | -1.189 | -0.247 | -929 | 504 | -41 |
| H34 | 1.511 | -2.594 | -0.462 | 385 | 941 | -334 |

C#C[C@H]1C(=O)NC(=O)[C@H]1CC#N:

Energy above the relaxed shape: 248 meV

| atom | x (Å) | y (Å) | z (Å) | Fx (meV/Å) | Fy (meV/Å) | Fz (meV/Å) |
| --- | --- | --- | --- | --- | --- | --- |
| C1 | -2.088 | -1.756 | 0.274 | 5 | -24 | 19 |
| C2 | -1.544 | -0.686 | 0.181 | 3 | 937 | -352 |
| C3 | -0.900 | 0.650 | 0.033 | 3190 | -3763 | 3432 |
| C4 | -0.734 | 1.193 | 1.495 | -469 | 407 | -603 |
| O5 | -1.602 | 1.696 | 2.150 | 47 | -48 | 160 |
| N6 | 0.581 | 1.015 | 1.894 | -104 | -127 | -200 |
| C7 | 1.414 | 0.505 | 0.918 | -262 | 26 | 24 |
| O8 | 2.564 | 0.185 | 1.068 | -15 | -4 | -46 |
| C9 | 0.615 | 0.471 | -0.376 | -607 | 387 | -350 |
| C10 | 0.990 | -0.733 | -1.229 | -74 | 0 | 20 |
| C11 | 0.328 | -0.682 | -2.531 | 36 | -2 | 36 |
| N12 | -0.209 | -0.605 | -3.551 | -24 | 7 | -35 |
| H13 | -2.589 | -2.689 | 0.350 | 38 | -14 | 24 |
| H14 | -1.429 | 1.276 | -0.542 | -1890 | 2251 | -2075 |
| H15 | 0.898 | 1.233 | 2.826 | -52 | -35 | -11 |
| H16 | 0.882 | 1.383 | -0.914 | 162 | 4 | -38 |
| H17 | 0.707 | -1.658 | -0.728 | -10 | 3 | 0 |
| H18 | 2.069 | -0.743 | -1.369 | 27 | -6 | -4 |

CC(O)(O)S(C)(=O)=O:

Energy above the relaxed shape: 1958 meV

| atom | x (Å) | y (Å) | z (Å) | Fx (meV/Å) | Fy (meV/Å) | Fz (meV/Å) |
| --- | --- | --- | --- | --- | --- | --- |
| C1 | 0.484 | 0.392 | 1.670 | -6277 | -5213 | -2613 |
| C2 | 0.494 | 0.562 | 0.173 | 5470 | 4308 | 2800 |
| O3 | 1.681 | -0.054 | -0.349 | -2021 | -1119 | 4337 |
| O4 | 0.675 | 2.109 | 0.026 | -132 | -3464 | 1925 |
| S5 | -0.886 | 0.156 | -0.699 | -4717 | -4038 | 5692 |
| C6 | -0.772 | -1.600 | -0.765 | -1915 | -77 | -27 |
| O7 | -2.072 | 0.503 | 0.068 | 1427 | -77 | -992 |
| O8 | -0.695 | 0.557 | -1.974 | 1010 | 3077 | -6827 |
| H9 | -0.577 | 0.686 | 1.999 | 1765 | -449 | -100 |
| H10 | 1.189 | 0.813 | 2.184 | 4090 | 2934 | 2317 |
| H11 | 0.624 | -0.751 | 1.810 | -483 | 1689 | 132 |
| H12 | 1.715 | 0.283 | -1.172 | 764 | 1529 | -4608 |
| H13 | 0.402 | 2.227 | -0.845 | -656 | 996 | -2534 |
| H14 | -1.637 | -1.942 | -1.373 | 751 | 397 | 8 |
| H15 | -0.958 | -2.013 | 0.188 | -96 | -284 | 1273 |
| H16 | 0.164 | -1.943 | -1.098 | 1021 | -210 | -781 |

CC(C)=CC1CCC1:

Energy above the relaxed shape: 367 meV

| atom | x (Å) | y (Å) | z (Å) | Fx (meV/Å) | Fy (meV/Å) | Fz (meV/Å) |
| --- | --- | --- | --- | --- | --- | --- |
| C1 | 1.859 | -1.006 | -1.263 | -5 | 6 | -10 |
| C2 | 0.415 | -0.659 | -1.481 | 7 | -20 | -22 |
| C3 | -0.106 | -1.009 | -2.845 | 20 | 11 | -15 |
| C4 | -0.382 | -0.091 | -0.568 | 6 | 18 | 31 |
| C5 | -0.050 | 0.319 | 0.821 | -20 | -23 | -55 |
| C6 | -0.965 | -0.180 | 1.972 | 104 | -4 | -38 |
| C7 | -0.805 | 1.198 | 2.645 | 4961 | -2398 | -2723 |
| C8 | -0.404 | 1.763 | 1.265 | 42 | -78 | 8 |
| H9 | 2.478 | -0.529 | -2.025 | 1 | -1 | 9 |
| H10 | 2.007 | -2.083 | -1.366 | 3 | -4 | -4 |
| H11 | 2.228 | -0.705 | -0.287 | 2 | 0 | 8 |
| H12 | -0.002 | -2.079 | -3.037 | -3 | -2 | 4 |
| H13 | -1.154 | -0.739 | -2.954 | -8 | -4 | 1 |
| H14 | 0.465 | -0.494 | -3.620 | -6 | -4 | 7 |
| H15 | -1.411 | 0.105 | -0.860 | -6 | -2 | -6 |
| H16 | 0.989 | 0.111 | 1.072 | -6 | 0 | 6 |
| H17 | -0.651 | -1.068 | 2.517 | -5 | -1 | -9 |
| H18 | -1.982 | -0.324 | 1.608 | -19 | 4 | 4 |
| H19 | -1.568 | 1.577 | 3.080 | -5144 | 2527 | 2869 |
| H20 | 0.038 | 1.206 | 3.334 | 78 | -47 | -60 |
| H21 | -1.277 | 2.120 | 0.719 | -17 | 11 | 5 |
| H22 | 0.380 | 2.515 | 1.216 | 16 | 10 | -10 |